Bonds broken and formed (computed, isolated molecules, 298.15 K, bond dissociation enthalpies in kcal/mol, ±0.5 kcal/mol)

CSc1cccc(CN)n1 + OO (hydrogen peroxide) → NCO + CSc1cccc(O)n1: ΔH -64.3 kcal/mol
  broken: C-C in CSc1cccc(CN)n1 92.8, O-O in OO (hydrogen peroxide) 50.1
  formed: C-O in NCO 92.4, C-O in CSc1cccc(O)n1 114.8

NC(=O)c1cccc(C(=O)NCF)c1 + O (water) → NC(=O)O + O=C(NCF)c1ccccc1: ΔH -2.6 kcal/mol
  broken: C-C in NC(=O)c1cccc(C(=O)NCF)c1 101.0, O-H in O (water) 118.6
  formed: C-O in NC(=O)O 109.2, C-H in O=C(NCF)c1ccccc1 113.0

CC(C)C(CCC(=O)O)N=O + [H][H] (hydrogen) → CCC(=O)O (propionic acid) + CC(C)CN=O: ΔH -7.8 kcal/mol
  broken: C-C in CC(C)C(CCC(=O)O)N=O 59.9, H-H in [H][H] (hydrogen) 104.1
  formed: C-H in CCC(=O)O (propionic acid) 101.9, C-H in CC(C)CN=O 69.9

C=C[SiH3] + BrBr (bromine) → [SiH3]C=CBr + Br (hydrogen bromide): ΔH -12.0 kcal/mol
  broken: C-H in C=C[SiH3] 107.7, Br-Br in BrBr (bromine) 46.0
  formed: C-Br in [SiH3]C=CBr 78.5, H-Br in Br (hydrogen bromide) 87.2